Reaction thermochemistry (computed, gas phase, 298.15 K, ±0.7 kcal/mol):

reaction	ΔH (kcal/mol)	ΔG (kcal/mol)
C#CCCC(=NC)NC(C)=O + [H][H] -> C=CCCC(=NC)NC(C)=O	-40.0	-31.4
CC(C)(C)CNC(=O)NCCc1ccccc1 + O -> CC(C)(C)CNC(=O)O + NCCc1ccccc1	4.5	1.9
COC(=O)CC=Cc1cccc(O)c1 + Cl -> COC(=O)CC(Cl)Cc1cccc(O)c1	-13.9	-2.3
C#CC1CCN(OC(C)=O)C1 + ClCl -> C#CC1CN(OC(C)=O)CC1Cl + Cl	-29.1	-28.1
C#CN1CCOC(c2ccccc2)C1 + ClCl -> C#CN1CCOC(Cl)(c2ccccc2)C1 + Cl	-31.6	-30.6
CC(=O)NCC(O)CCC(N)=O + O -> CC(=O)NCC(O)CCC(=O)O + N	3.8	3.5
N#CCSCF + C -> C#N + CCSCF	6.4	6.0
C=CCOCC=CN + [H][H] -> CCCOCC=CN	-30.6	-22.4
CCc1cc(NC(C)=O)ccc1[N+](=O)[O-] + ClCl -> CC(=O)Nc1ccc([N+](=O)[O-])c(CCCl)c1 + Cl	-29.1	-28.2
CCOC(=O)NCS(C)(=O)=O + O -> CCO + CS(=O)(=O)CNC(=O)O	4.7	3.0
CCC1CCCC(S)C1 + C -> CC + CC1CCCC(S)C1	2.1	1.4
C1CCC2SCC3CCCNC32CC1 + ClCl -> ClC1CCCC23NCCCC2CSC3C1 + Cl	-31.8	-31.0